**Conformers of CS[N@@]1C[C@H]1Br (calculated, gas phase, atoms numbered as in the SMILES, hydrogens last, ±0.1 kcal/mol)**

conformer,shape,relative energy (kcal/mol)
1,C1-S2-N3-C4 -169°,0.00
2,C1-S2-N3-C4 124°,0.43